**Computed isomers of C11H6BrN5O2S2 (gas phase, 298.15 K, from a machine-learned potential, ±1.3 kJ/mol)**

isomer	ΔH relative to the lowest isomer listed (kJ/mol)
Nc1c(/N=C/c2cc([N+](=O)[O-])cs2)c(Br)cc2nnsc12	0.0
Nc1c(/N=C\c2cc([N+](=O)[O-])cs2)c(Br)cc2nnsc12	7.6